**Tautomers, computed (isolated molecules, 298.15 K, from a machine-learned potential, ±1.5 kJ/mol)**

tautomer A	tautomer B	ΔH (A to B) (kJ/mol)	ΔG (A to B) (kJ/mol)	B at equilibrium (%)
Fc1nnnn1C#CS	Fc1nnnn1C=C=S	-67.5	-64.3	>99
CN(C)C1COC(=O)C1	CN(C)C1C=C(O)OC1	95.9	95.1	<1
CB(C)CCC(C)=O	C=C(O)CCB(C)C	45.3	52.1	<1
CB(C)CCC(C)=O	CB(C)CC=C(C)O	42.1	44.1	<1
C=CC=CC(=O)CO	CCC=CC(=O)C=O	-11.8	-13.9	>99
C=CC=CC(=O)CO	C=CC=CC(O)=CO	30.1	30.7	<1
C=CC=CC(=O)CO	CC=CC=C(O)C=O	-29.2	-28.6	>99
C=CC=CC(=O)CO	CC=CCC(=O)C=O	-3.9	-7.9	96
CCC(=O)NCS	CCC(O)=NCS	58.7	59.5	<1
CCC(=O)NCS	CC=C(O)NCS	103.3	102.0	<1
CC(O)C(N)=O	CC(O)=C(N)O	100.2	101.1	<1
CC(O)C(N)=O	C=C(O)C(N)O	108.7	111.7	<1
CC(O)C(N)=O	CC(=O)C(N)O	53.7	53.3	<1
CC(O)C(N)=O	CC(O)C(=N)O	52.7	55.5	<1
CCCC(=O)O	CCC=C(O)O	110.0	106.9	<1
COCC(O)C(O)C=O	COCC(O)C(=O)CO	-8.1	-8.8	97
COCC(O)C(O)C=O	COCC(O)=C(O)CO	29.1	27.8	<1
COCC(O)C(O)C=O	COCC(O)C(O)=CO	33.0	30.1	<1
COCC(O)C(O)C=O	COC=C(O)C(O)CO	33.2	30.9	<1